Conformers, computed (gas phase, atoms numbered as in the SMILES, hydrogens last, machine-learned potential, ±0.4 kJ/mol)

OCC[C@@H]1C[C@H]1C(F)(F)F:

| conformer | shape | energy above the lowest (kJ/mol) |
| --- | --- | --- |
| 1 | H11-O1-C2-C3 71°; O1-C2-C3-C4 -64°; C2-C3-C4-C5 155°; C5-C6-C7-F8 31° | 0.00 |
| 2 | H11-O1-C2-C3 -179°; O1-C2-C3-C4 -179°; C2-C3-C4-C5 153°; C5-C6-C7-F8 35° | 4.22 |

OCC[C@@H]1C[C@@H]2[C@@H](CCC[C@@H]2/C=N\O)C[C@@H]1F:

| conformer | shape | energy above the lowest (kJ/mol) |
| --- | --- | --- |
| 1 | H18-O1-C2-C3 -79°; O1-C2-C3-C4 49°; C2-C3-C4-C5 179°; C10-C11-C12-N13 157°; C12-N13-O14-H36 -178°; C3 on C4 axial; C11 on C6 equatorial; C8 on C7 axial; F17 on C16 equatorial; C5 on C6 axial; C15 on C7 equatorial; C12 on C11 equatorial | 0.00 |
| 2 | H18-O1-C2-C3 -149°; O1-C2-C3-C4 -62°; C2-C3-C4-C5 -67°; C10-C11-C12-N13 150°; C12-N13-O14-H36 150°; C3 on C4 equatorial; C11 on C6 axial; C8 on C7 equatorial; F17 on C16 axial; C5 on C6 equatorial; C15 on C7 axial; C12 on C11 axial; hydrogen bond O14-H···O1 1.98 Å | 0.83 |
| 3 | H18-O1-C2-C3 71°; O1-C2-C3-C4 -59°; C2-C3-C4-C5 -55°; C10-C11-C12-N13 161°; C12-N13-O14-H36 -178°; C3 on C4 axial; C11 on C6 equatorial; C8 on C7 axial; F17 on C16 equatorial; C5 on C6 axial; C15 on C7 equatorial; C12 on C11 equatorial | 3.31 |
| 4 | H18-O1-C2-C3 -57°; O1-C2-C3-C4 175°; C2-C3-C4-C5 -175°; C10-C11-C12-N13 140°; C12-N13-O14-H36 -176°; C3 on C4 equatorial; C11 on C6 axial; C8 on C7 equatorial; F17 on C16 axial; C5 on C6 equatorial; C15 on C7 axial; C12 on C11 axial | 9.97 |
| 5 | H18-O1-C2-C3 -80°; O1-C2-C3-C4 48°; C2-C3-C4-C5 180°; C10-C11-C12-N13 -37°; C12-N13-O14-H36 179°; C3 on C4 axial; C11 on C6 equatorial; C8 on C7 axial; F17 on C16 equatorial; C5 on C6 axial; C15 on C7 equatorial; C12 on C11 equatorial | 12.44 |

OCC[C@@H]1C[C@@H]2[C@@H](CCC[C@H]2/C=N/O)C[C@@H]1F:

| conformer | shape | energy above the lowest (kJ/mol) |
| --- | --- | --- |
| 1 | H18-O1-C2-C3 177°; O1-C2-C3-C4 54°; C2-C3-C4-C5 176°; C10-C11-C12-N13 -117°; C12-N13-O14-H36 -180°; C3 on C4 equatorial; C11 on C6 axial; C8 on C7 equatorial; F17 on C16 axial; C5 on C6 equatorial; C15 on C7 axial; C12 on C11 equatorial | 0.00 |
| 2 | H18-O1-C2-C3 60°; O1-C2-C3-C4 79°; C2-C3-C4-C5 -60°; C10-C11-C12-N13 -118°; C12-N13-O14-H36 180°; C3 on C4 equatorial; C11 on C6 axial; C8 on C7 equatorial; F17 on C16 axial; C5 on C6 equatorial; C15 on C7 axial; C12 on C11 equatorial | 6.79 |
| 3 | H18-O1-C2-C3 62°; O1-C2-C3-C4 -176°; C2-C3-C4-C5 60°; C10-C11-C12-N13 -118°; C12-N13-O14-H36 -179°; C3 on C4 equatorial; C11 on C6 axial; C8 on C7 equatorial; F17 on C16 axial; C5 on C6 equatorial; C15 on C7 axial; C12 on C11 equatorial | 9.69 |
| 4 | H18-O1-C2-C3 -70°; O1-C2-C3-C4 81°; C2-C3-C4-C5 62°; C10-C11-C12-N13 17°; C12-N13-O14-H36 179°; C3 on C4 equatorial; C11 on C6 axial; C8 on C7 equatorial; F17 on C16 axial; C5 on C6 equatorial; C15 on C7 axial; C12 on C11 equatorial | 10.35 |
| 5 | H18-O1-C2-C3 69°; O1-C2-C3-C4 56°; C2-C3-C4-C5 -93°; C10-C11-C12-N13 18°; C12-N13-O14-H36 179°; C3 on C4 equatorial; C11 on C6 axial; C8 on C7 equatorial; F17 on C16 axial; C5 on C6 equatorial; C15 on C7 axial; C12 on C11 equatorial | 11.82 |